Geometry (calculated, gas phase, Å, at the energy minimum)

**CC(F)(F)[C@@H]1C[C@@](B(O)O)([Si](C)(C)CC(F)(F)F)[C@H]1F, C10H17BF6O2Si**

Rotational constants (GHz): 0.582, 0.177, 0.169

37
C10H17BF6O2Si
C 1.402 -0.604 -4.151
C 1.851 -1.055 -2.791
F 3.215 -0.973 -2.710
F 1.553 -2.385 -2.642
C 1.259 -0.293 -1.636
C 1.562 -0.789 -0.206
C 0.039 -0.612 0.144
B -0.683 -1.823 0.835
O -0.142 -2.550 1.857
O -1.916 -2.171 0.376
Si -0.258 0.979 1.116
C 0.550 2.450 0.301
C 0.478 0.750 2.816
C -2.128 1.293 1.181
C -2.813 0.943 2.463
F -2.583 -0.331 2.831
F -4.144 1.084 2.393
F -2.401 1.718 3.482
C -0.235 -0.475 -1.366
F -1.029 0.598 -1.763
H 0.318 -0.657 -4.219
H 1.718 0.423 -4.318
H 1.845 -1.248 -4.906
H 1.489 0.765 -1.751
H 2.282 -0.190 0.351
H 1.886 -1.828 -0.195
H 0.725 -2.248 2.129
H -2.301 -2.890 0.882
H 0.427 3.329 0.936
H 1.621 2.296 0.162
H 0.103 2.664 -0.669
H 0.381 1.663 3.403
H 1.543 0.523 2.735
H -0.006 -0.053 3.371
H -2.332 2.347 0.988
H -2.605 0.719 0.387
H -0.670 -1.365 -1.818

**CN[C@@H]1OCC[C@@]1(C#N)C(=O)NC(=O)Oc1cncnn1, C11H12N6O4**

Rotational constants (GHz): 0.722, 0.149, 0.136

33
C11H12N6O4
C -2.149 -0.054 -2.430
N -1.828 -0.516 -1.077
C -1.088 -1.735 -1.055
O -1.843 -2.856 -1.483
C -1.458 -4.027 -0.749
C -0.313 -3.609 0.171
C -0.583 -2.118 0.358
C -1.656 -1.893 1.331
N -2.526 -1.708 2.071
C 0.662 -1.317 0.770
O 1.664 -1.841 1.172
N 0.466 0.043 0.597
C 1.388 1.018 0.901
O 2.460 0.891 1.406
O 0.837 2.213 0.510
C 1.602 3.338 0.694
C 2.170 3.669 1.931
N 2.825 4.805 2.052
C 2.883 5.550 0.936
N 2.353 5.263 -0.242
N 1.689 4.108 -0.363
H -2.741 -0.778 -2.991
H -2.696 0.882 -2.361
H -1.221 0.134 -2.967
H -2.679 -0.637 -0.539
H -0.213 -1.605 -1.703
H -2.324 -4.372 -0.184
H -1.159 -4.804 -1.449
H 0.656 -3.718 -0.312
H -0.292 -4.156 1.109
H -0.388 0.321 0.111
H 2.085 3.020 2.790
H 3.413 6.489 0.996